Computed vibrations of CP(C)CS[C@@H]1S[C@@H](O)C[C@@H]1S, C7H15OPS3 (gas phase, harmonic):

Harmonic vibrations (cm^-1): 40, 42, 46, 76, 130, 139, 177, 191, 194, 202, 210, 235, 263, 269, 293, 310, 318, 356, 392, 418, 530, 594, 659, 689, 699, 707, 730, 760, 766, 796, 810, 832, 889, 900, 932, 941, 957, 966, 1008, 1074, 1095, 1122, 1157, 1190, 1201, 1204, 1270, 1288, 1314, 1316, 1319, 1329, 1361, 1390, 1431, 1467, 1468, 1476, 1476, 1482, 2679, 3022, 3024, 3030, 3059, 3068, 3073, 3092, 3104, 3111, 3113, 3126, 3131, 3132, 3837
Zero-point energy: 133.7 kcal/mol
Entropy at 298.15 K (vibrations below 60 cm^-1 counted as 60): 529.4 J/(mol K)
Rotational constants (GHz): 0.928, 0.318, 0.269